## Vibrations of C[S@@](=O)/C=C\OCc1ccncc1, C9H11NO2S, computed (isolated molecules, harmonic)

Harmonic vibrations (cm^-1): 29, 46, 56, 70, 113, 182, 224, 235, 258, 284, 323, 345, 384, 414, 484, 525, 590, 648, 675, 708, 711, 739, 770, 813, 826, 909, 940, 952, 970, 984, 1006, 1007, 1023, 1060, 1090, 1096, 1120, 1144, 1226, 1235, 1247, 1268, 1323, 1332, 1360, 1376, 1406, 1447, 1457, 1476, 1497, 1534, 1611, 1648, 1671, 3025, 3042, 3111, 3141, 3148, 3160, 3167, 3177, 3184, 3190, 3210
Zero-point energy: 493.0 kJ/mol
Entropy at 298.15 K (vibrations below 60 cm^-1 counted as 60): 474.7 J/(mol K)
Rotational constants (GHz): 1.569, 0.371, 0.321